## Effects of one substituent, computed (gas phase, 298.15 K, ±0.4 kcal/mol)

### Bond dissociation enthalpy

substituent: molecule | product | bond dissociation enthalpy (kcal/mol)
- H: COCCN | [CH3] + NCC[O] | 83.9
- carboxy: NCCOCC(=O)O | NCC[O] + [CH2]C(=O)O | 81.5
- hydroxy: NCCOCO | NCC[O] + [CH2]O | 90.9
- chloro: NCCOCCl | NCC[O] + [CH2]Cl | 86.8
- carbamoyl: NCCOCC(N)=O | NCC[O] + [CH2]C(N)=O | 84.0
- acetoxy: CC(=O)OCOCCN | [CH2]OC(C)=O + NCC[O] | 89.9
- acetyl: CC(=O)COCCN | [CH2]C(C)=O + NCC[O] | 78.7
- isopropyl: CC(C)COCCN | [CH2]C(C)C + NCC[O] | 86.7

### Deprotonation enthalpy

substituent: molecule | product | deprotonation enthalpy (kcal/mol)
- H: CC(=O)CC(O)[SiH3] | CC(=O)[CH-]C(O)[SiH3] | 352.4
- cyanomethyl: N#CCCC(=O)CC(O)[SiH3] | N#CCCC(=O)[CH-]C(O)[SiH3] | 340.7
- 4-methoxyphenyl: COc1ccc(CC(=O)CC(O)[SiH3])cc1 | COc1ccc(CC(=O)[CH-]C(O)[SiH3])cc1 | 348.9
- methylthio: CSCC(=O)CC(O)[SiH3] | CSCC(=O)[CH-]C(O)[SiH3] | 347.8
- difluoromethyl: O=C(CC(F)F)CC(O)[SiH3] | O=C([CH-]C(O)[SiH3])CC(F)F | 343.1
- acetoxy: CC(=O)OCC(=O)CC(O)[SiH3] | CC(=O)OCC(=O)[CH-]C(O)[SiH3] | 346.6

substituent: molecule | product | deprotonation enthalpy (kcal/mol)
- acetyl: CC(=O)CC(=O)CC=[N+]=[N-] | CC(=O)[CH-]C(=O)CC=[N+]=[N-] | 333.3
- H: CC(=O)CC=[N+]=[N-] | [CH2-]C(=O)CC=[N+]=[N-] | 359.7
- isopropyl: CC(C)CC(=O)CC=[N+]=[N-] | CC(C)[CH-]C(=O)CC=[N+]=[N-] | 357.1
- methyl: CCC(=O)CC=[N+]=[N-] | C[CH-]C(=O)CC=[N+]=[N-] | 358.9
- dimethylamino: CN(C)CC(=O)CC=[N+]=[N-] | CN(C)[CH-]C(=O)CC=[N+]=[N-] | 357.6
- vinyl: C=CCC(=O)CC=[N+]=[N-] | C=C[CH-]C(=O)CC=[N+]=[N-] | 345.0
- carboxy: [N-]=[N+]=CCC(=O)CC(=O)O | [N-]=[N+]=CCC(=O)[CH-]C(=O)O | 324.5
- methoxycarbonyl: COC(=O)CC(=O)CC=[N+]=[N-] | COC(=O)[CH-]C(=O)CC=[N+]=[N-] | 336.1